A distorted molecule: computed positions (Å) and forces (eV/Å, ±0.009); atoms in the order of the SMILES, hydrogens last

C/N=C\CS

Energy above the relaxed shape: 1.294 eV

| atom | x (Å) | y (Å) | z (Å) | Fx (eV/Å) | Fy (eV/Å) | Fz (eV/Å) |
| --- | --- | --- | --- | --- | --- | --- |
| C1 | 0.737 | 0.264 | -1.615 | -5.583 | -0.058 | 4.599 |
| N2 | 0.151 | -1.021 | -0.901 | 2.651 | 2.114 | -4.146 |
| C3 | -0.492 | -0.887 | 0.132 | -2.113 | -2.834 | 3.631 |
| C4 | -0.835 | 0.216 | 1.080 | 0.611 | 2.654 | -5.380 |
| S5 | 0.175 | 0.226 | 2.434 | 0.172 | 0.030 | 3.767 |
| H6 | 0.055 | 0.491 | -2.401 | -0.242 | 0.290 | -0.579 |
| H7 | 1.638 | 0.059 | -1.907 | 5.010 | -1.377 | -1.919 |
| H8 | 0.790 | 1.083 | -0.853 | -0.042 | -0.349 | -0.936 |
| H9 | -0.811 | -1.885 | 0.543 | 0.013 | 0.702 | -0.169 |
| H10 | -0.615 | 1.152 | 0.361 | -1.204 | -1.303 | 2.063 |
| H11 | -1.860 | 0.143 | 1.396 | -0.283 | 0.199 | 0.055 |
| H12 | 1.368 | 0.170 | 1.942 | 1.009 | -0.068 | -0.989 |